## Calculated bonds broken and formed (gas phase, 298.15 K, bond dissociation enthalpies in kcal/mol, ±0.5 kcal/mol)

CC(N)(O)[N+](=O)[O-] + ClCl → CC(O)(Cl)[N+](=O)[O-] + NCl
Broken: C-N in CC(N)(O)[N+](=O)[O-] 79.8, Cl-Cl in ClCl 57.8
Formed: C-Cl in CC(O)(Cl)[N+](=O)[O-] 68.5, N-Cl in NCl 61.3
ΔH = 137.6 - 129.8 = 7.8 kcal/mol

CC(N)(O)c1ccco1 + C → CC(C)(N)O + c1ccoc1
Broken: C-C in CC(N)(O)c1ccco1 106.8, C-H in C 104.7
Formed: C-C in CC(C)(N)O 86.3, C-H in c1ccoc1 119.9
ΔH = 211.5 - 206.2 = 5.3 kcal/mol

CC(N)(O)c1cccs1 + Br → CC(N)(O)Br + c1ccsc1
Broken: C-C in CC(N)(O)c1cccs1 103.8, Br-H in Br 87.2
Formed: C-Br in CC(N)(O)Br 70.0, C-H in c1ccsc1 117.9
ΔH = 191.0 - 187.9 = 3.1 kcal/mol